# Bond dissociation enthalpy by substituent, calculated (gas phase, 298.15 K, ±3 kJ/mol)

substituent: molecule; product; bond dissociation enthalpy (kJ/mol)
- hydroxymethyl: O=C(OCCO)c1cccc(-c2ccccc2)c1; O=C(OCCO)c1[c]ccc(-c2ccccc2)c1 + [H]; 476.7
- vinyl: C=CCOC(=O)c1cccc(-c2ccccc2)c1; C=CCOC(=O)c1[c]ccc(-c2ccccc2)c1 + [H]; 477.1
- amino: NCOC(=O)c1cccc(-c2ccccc2)c1; NCOC(=O)c1[c]ccc(-c2ccccc2)c1 + [H]; 477.1
- H: COC(=O)c1cccc(-c2ccccc2)c1; COC(=O)c1[c]ccc(-c2ccccc2)c1 + [H]; 477.1
- formyl: O=CCOC(=O)c1cccc(-c2ccccc2)c1; O=CCOC(=O)c1[c]ccc(-c2ccccc2)c1 + [H]; 477.2
- mercapto: O=C(OCS)c1cccc(-c2ccccc2)c1; O=C(OCS)c1[c]ccc(-c2ccccc2)c1 + [H]; 477.5
- bromo: O=C(OCBr)c1cccc(-c2ccccc2)c1; O=C(OCBr)c1[c]ccc(-c2ccccc2)c1 + [H]; 477.6
- methylthio: CSCOC(=O)c1cccc(-c2ccccc2)c1; CSCOC(=O)c1[c]ccc(-c2ccccc2)c1 + [H]; 477.8